Computed reaction energies (gas phase, 298.15 K, ±0.5 to 1 kcal/mol)

reaction: ΔH (kcal/mol); ΔG (kcal/mol)
- CN(C)CC#CCCO + C = C#CCCO + CCN(C)C: 6.1; 4.4
- CN(C)CC#CCCO + [H][H] = CN(C)CC=CCCO: -40.7; -30.4
- Clc1cccc(Cl)c1 + O[N+](=O)[O-] = O=[N+]([O-])c1c(Cl)cccc1Cl + O: -19.8; -18.7
- Clc1cccc(Cl)c1 + ClCl = Clc1cccc(Cl)c1Cl + Cl: -25.1; -24.4
- CC(C)c1ccncc1[N+](=O)[O-] + 3 [H][H] = CC(C)c1ccncc1N + 2 O: -112.8; -109.4
- CC(C)c1ccncc1[N+](=O)[O-] + ClCl = CC(CCl)c1ccncc1[N+](=O)[O-] + Cl: -28.3; -27.3
- ONC1CCCC1 + ClCl = ONC1CCCC1Cl + Cl: -31.9; -31.2
- ONC1CCCC1 + ClCl = ONC1CCC(Cl)C1 + Cl: -31.7; -30.9
- CC(=O)Oc1cc(C(C)(C)C)c(C2CC2)o1 + ClCl = CC(=O)Oc1cc(C(C)(C)C)c(C2CC2Cl)o1 + Cl: -28.9; -28.2
- CC(=O)Oc1cc(C(C)(C)C)c(C2CC2)o1 + C = CC(=O)Oc1cc(C)c(C2CC2)o1 + CC(C)C: 2.6; -0.1
- CCC=[O+][O-] + ClCl = CC(Cl)C=[O+][O-] + Cl: -27.1; -26.2
- CCC=[O+][O-] + ClCl = [O-][O+]=CCCCl + Cl: -27.3; -26.6
- BrC1C=COC=C1 + O = OC1CC(Br)C=CO1: -11.8; 0.1
- BrC1C=COC=C1 + Br = BrC1C=COCC1Br: -11.2; -0.1
- NC#CC1CCCCC1 + ClCl = NC#CC1CCCCC1Cl + Cl: -32.0; -31.1
- NC#CC1CCCCC1 + ClCl = NC#CC1(Cl)CCCCC1 + Cl: -31.9; -30.8
- FC#CCC1CO1 + ClCl = FC#CCC1OC1Cl + Cl: -30.2; -29.4
- FC#CCC1CO1 + C = CC#CF + CC1CO1: 1.1; 0.1
- C=CC(OCC=CF)C1CC1 + Br = FC=CCOC(CCBr)C1CC1: -18.7; -7.8
- C=CC(OCC=CF)C1CC1 + C = C=CCOCC=CF + CC1CC1: 6.8; 4.5
- Cc1ccc(C(=O)CC=O)cc1 + ClCl = Cc1ccc(C(=O)CC=O)c(Cl)c1 + Cl: -25.3; -24.7
- Cc1ccc(C(=O)CC=O)cc1 + ClCl = O=CCC(=O)c1ccc(CCl)cc1 + Cl: -26.4; -25.3
- CN(C)c1ccc2cccc(S(C)(=O)=O)c2c1 + O[N+](=O)[O-] = CN(C)c1ccc2cccc(S(C)(=O)=O)c2c1[N+](=O)[O-] + O: -13.5; -10.6
- CN(C)c1ccc2cccc(S(C)(=O)=O)c2c1 + ClCl = CN(C)c1ccc2cccc(S(=O)(=O)CCl)c2c1 + Cl: -23.3; -22.5